Computed enthalpies of homolysis (gas phase, 298.15 K, ±1.9 kJ/mol)

**C=CCC[SiH2]C1CCC1**

bond	radicals formed	enthalpy of homolysis (kJ/mol)
C-H	[CH]=CCC[SiH2]C1CCC1 + [H]	464.7
C-H	C=[C]CC[SiH2]C1CCC1 + [H]	449.9
C-H	C=CCC[SiH2]C1C[CH]C1 + [H]	416.3
C-H	C=CCC[SiH2]C1[CH]CC1 + [H]	409.9
C-C	[CH]=C + [CH2]C[SiH2]C1CCC1	408.6
C-H	C=CC[CH][SiH2]C1CCC1 + [H]	406.9
C-H	C=CCC[SiH2][C]1CCC1 + [H]	397.3
Si-H	C=CCC[SiH]C1CCC1 + [H]	388.3
C-Si	[CH2]CC=C + [SiH2]C1CCC1	363.3
C-Si	C=CCC[SiH2] + [CH]1CCC1	360.8
C-H	C=C[CH]C[SiH2]C1CCC1 + [H]	343.3
C-C	[CH2]C=C + [CH2][SiH2]C1CCC1	300.7

**C=CCC[SiH2]CO**

bond	radicals formed	enthalpy of homolysis (kJ/mol)
C-H	[CH]=CCC[SiH2]CO + [H]	464.8
C-H	C=[C]CC[SiH2]CO + [H]	448.1
C-C	[CH]=C + [CH2]C[SiH2]CO	406.8
C-H	C=CC[CH][SiH2]CO + [H]	402.5
O-H	C=CCC[SiH2]C[O] + [H]	399.1
Si-H	C=CCC[SiH]CO + [H]	389.3
C-Si	[CH2]CC=C + OC[SiH2]	366.8
C-H	C=CCC[SiH2][CH]O + [H]	365.7
C-O	[CH2][SiH2]CCC=C + [OH]	362.8
C-H	C=C[CH]C[SiH2]CO + [H]	340.6
C-Si	C=CCC[SiH2] + [CH2]O	333.7
C-C	[CH2]C=C + [CH2][SiH2]CO	299.5